## Electron affinities of radicals (calculated, isolated molecules, 298.15 K, machine-learned potential, ±0.5 kcal/mol)

radical                                anion                                   electron affinity (kcal/mol)
O=C(O)[CH]F                            O=C(O)[CH-]F                            39.3
O=Cc1nc(NC(=O)[C]2COCC3CCCCC23)n[nH]1  O=Cc1nc(NC(=O)[C-]2COCC3CCCCC23)n[nH]1  45.1
C#Cc1cc(NC([CH2])=O)cc(N(C)C)c1        C#Cc1cc(NC([CH2-])=O)cc(N(C)C)c1        46.1
Cc1ccc(CCC[O])cc1                      Cc1ccc(CCC[O-])cc1                      47.4
C#Cc1coc(NC([CH2])=O)n1                C#Cc1coc(NC([CH2-])=O)n1                50.5
C[C](CCCl)C(=O)OO                      C[C-](CCCl)C(=O)OO                      52.3
CC(C)(C)CNC(=O)[N]CC1CC1               CC(C)(C)CNC(=O)[N-]CC1CC1               56.2
CC(C)(C)C[N]C(=O)NCC1CC1               CC(C)(C)C[N-]C(=O)NCC1CC1               57.2
CC(CCCl)C(=O)O[O]                      CC(CCCl)C(=O)O[O-]                      62.1
C#Cc1cc([N]C(C)=O)cc(N(C)C)c1          C#Cc1cc([N-]C(C)=O)cc(N(C)C)c1          64.4
CCc1ccc2c(c1)[N]C(C(C)(C)C)=N2         CCc1ccc2nc(C(C)(C)C)[n-]c2c1            69.5
C#Cc1coc([N]C(C)=O)n1                  C#Cc1coc([N-]C(C)=O)n1                  70.4
[C]#Cc1cc(NC(C)=O)cc(N(C)C)c1          [C-]#Cc1cc(NC(C)=O)cc(N(C)C)c1          73.3
O=Cc1nc([N]C(=O)C2COCC3CCCCC32)n[nH]1  O=Cc1nc([N-]C(=O)C2COCC3CCCCC32)n[nH]1  74.3
[C]#Cc1coc(NC(C)=O)n1                  [C-]#Cc1coc(NC(C)=O)n1                  78.3
[C]#Cc1cc(OC)no1                       [C-]#Cc1cc(OC)no1                       85.1
[O]C(=O)CF                             O=C([O-])CF                             87.5
O=CC1=NC(NC(=O)C2COCC3CCCCC32)=N[N]1   O=Cc1nc(NC(=O)C2COCC3CCCCC32)n[n-]1     90.7
[O]c1ncc([N+](=O)[O-])cn1              O=[N+]([O-])c1cnc([O-])nc1              99.4